Conformers of CP(C)n1cccc1C#Cc1cccc(NN)c1, computed (gas phase, atoms numbered as in the SMILES, hydrogens last, machine-learned potential, ±0.1 kcal/mol)

conformer: shape | ΔE (kcal/mol)
- 1: C1-P2-N4-C5 -49°; C14-C15-N16-N17 -158°; C15-N16-N17-H32 34° | 0.00
- 2: C1-P2-N4-C5 -129°; C14-C15-N16-N17 -26°; C15-N16-N17-H32 -92° | 0.00
- 3: C1-P2-N4-C5 -52°; C14-C15-N16-N17 -26°; C15-N16-N17-H32 -34° | 0.19
- 4: C1-P2-N4-C5 128°; C14-C15-N16-N17 161°; C15-N16-N17-H32 -94° | 0.40
- 5: C1-P2-N4-C5 -51°; C14-C15-N16-N17 24°; C15-N16-N17-H32 34° | 1.18